## Heats of reaction, calculated (gas phase, 298.15 K, from a machine-learned potential, ±3 kJ/mol)

{"reaction": "[SiH3]COCOCC1CC1 + methane (C) ⇌ methylcyclopropane (CC1CC1) + COCOC[SiH3]", "type": "exchange of groups with methane", "heat_of_reaction_kj_per_mol": 21}
{"reaction": "[SiH3]COCOCC1CC1 + chlorine (ClCl) ⇌ [SiH3]COCOC(Cl)C1CC1 + hydrogen chloride (Cl)", "type": "chlorination of a saturated carbon", "heat_of_reaction_kj_per_mol": -146}
{"reaction": "[SiH3]COCOCC1CC1 + hydrogen ([H][H]) ⇌ CC(C)COCOC[SiH3]", "type": "opening of the three-membered ring with hydrogen", "heat_of_reaction_kj_per_mol": -163}
{"reaction": "[SiH3]COCOCC1CC1 + chlorine (ClCl) ⇌ [SiH3]C(Cl)OCOCC1CC1 + hydrogen chloride (Cl)", "type": "chlorination of a saturated carbon", "heat_of_reaction_kj_per_mol": -138}